Conformers, calculated (isolated molecules, atoms numbered as in the SMILES, hydrogens last, ±0.004 eV):

CO/C(CC(=O)O)=N\Cc1ccc(F)cc1

conformer	shape	energy above the lowest (eV)
1	C1-O2-C3-C4 1°; O2-C3-C4-C5 -180°; C3-C4-C5-O6 179°; C4-C5-O7-H22 0°; C3-N8-C9-C10 -83°; hydrogen bond O7-H···N8 1.67 Å	0.000
2	C1-O2-C3-C4 2°; O2-C3-C4-C5 179°; C3-C4-C5-O6 -180°; C4-C5-O7-H22 0°; C3-N8-C9-C10 79°; hydrogen bond O7-H···N8 1.67 Å	0.001
3	C1-O2-C3-C4 1°; O2-C3-C4-C5 180°; C3-C4-C5-O6 -180°; C4-C5-O7-H22 0°; C3-N8-C9-C10 78°; hydrogen bond O7-H···N8 1.67 Å	0.002

CO/C(CC(=O)O)=N/Cc1ccccc1

conformer	shape	energy above the lowest (eV)
1	C1-O2-C3-C4 -178°; O2-C3-C4-C5 115°; C3-C4-C5-O6 134°; C4-C5-O7-H21 178°; C3-N8-C9-C10 106°	0.000
2	C1-O2-C3-C4 -177°; O2-C3-C4-C5 94°; C3-C4-C5-O6 10°; C4-C5-O7-H21 -179°; C3-N8-C9-C10 -81°	0.017
3	C1-O2-C3-C4 177°; O2-C3-C4-C5 -94°; C3-C4-C5-O6 -7°; C4-C5-O7-H21 179°; C3-N8-C9-C10 83°	0.017
4	C1-O2-C3-C4 175°; O2-C3-C4-C5 -84°; C3-C4-C5-O6 8°; C4-C5-O7-H21 180°; C3-N8-C9-C10 -72°	0.018
5	C1-O2-C3-C4 177°; O2-C3-C4-C5 -97°; C3-C4-C5-O6 -6°; C4-C5-O7-H21 179°; C3-N8-C9-C10 180°	0.042